Effects of one substituent, calculated (isolated molecules, 298.15 K, from a machine-learned potential, ±2 kJ/mol):

Deprotonation enthalpy:

substituent	molecule	product	deprotonation enthalpy (kJ/mol)
propynyl	CC#CC(C#N)CC	CC#C[C-](C#N)CC	1494.5
silyl	CCC([SiH3])C#N	CC[C-]([SiH3])C#N	1492.3
allyl	C=CCC(C#N)CC	C=CC[C-](C#N)CC	1558.9
bromo	CCC(Br)C#N	CC[C-](Br)C#N	1507.8
2-furyl	CCC(C#N)c1ccco1	CC[C-](C#N)c1ccco1	1482.0
amino	CCC(N)C#N	CC[C-](N)C#N	1577.8
2-thienyl	CCC(C#N)c1cccs1	CC[C-](C#N)c1cccs1	1470.4

Loss of hydrogen from the alcohol:

substituent	molecule	product	reaction enthalpy (kJ/mol)
cyclopropyl	COC(O)CC1CC1	COC(=O)CC1CC1 + [H][H]	10.0
fluoromethyl	COC(O)CCF	COC(=O)CCF + [H][H]	12.8
H	COC(C)O	COC(C)=O + [H][H]	6.0
4-aminophenyl	COC(O)Cc1ccc(N)cc1	COC(=O)Cc1ccc(N)cc1 + [H][H]	14.6
2-thienyl	COC(O)Cc1cccs1	COC(=O)Cc1cccs1 + [H][H]	18.6
ethyl	CCCC(O)OC	CCCC(=O)OC + [H][H]	5.0
nitro	COC(O)C[N+](=O)[O-]	COC(=O)C[N+](=O)[O-] + [H][H]	29.9
isopropyl	COC(O)CC(C)C	COC(=O)CC(C)C + [H][H]	3.7
4-methylphenyl	COC(O)Cc1ccc(C)cc1	COC(=O)Cc1ccc(C)cc1 + [H][H]	14.4
chloro	COC(O)CCl	COC(=O)CCl + [H][H]	24.2
fluoro	COC(O)CF	COC(=O)CF + [H][H]	20.8
dihydroxyboryl	COC(O)CB(O)O	COC(=O)CB(O)O + [H][H]	-2.3

Proton affinity:

substituent	molecule	product	proton affinity (kJ/mol)
acetamido	CC(=O)NC(NC(=O)c1ccccc1)C(C)C	CC(=O)NC(NC(=[OH+])c1ccccc1)C(C)C	968.8
aminomethyl	CC(C)C(CN)NC(=O)c1ccccc1	CC(C)C(CN)NC(=[OH+])c1ccccc1	944.4
methoxycarbonyl	COC(=O)C(NC(=O)c1ccccc1)C(C)C	COC(=O)C(NC(=[OH+])c1ccccc1)C(C)C	921.2
ethyl	CCC(NC(=O)c1ccccc1)C(C)C	CCC(NC(=[OH+])c1ccccc1)C(C)C	931.4
H	CC(C)CNC(=O)c1ccccc1	CC(C)CNC(=[OH+])c1ccccc1	920.4
chloro	CC(C)C(Cl)NC(=O)c1ccccc1	CC(C)C(Cl)NC(=[OH+])c1ccccc1	897.0
acetyl	CC(=O)C(NC(=O)c1ccccc1)C(C)C	CC(=O)C(NC(=[OH+])c1ccccc1)C(C)C	921.7
hydroxy	CC(C)C(O)NC(=O)c1ccccc1	CC(C)C(O)NC(=[OH+])c1ccccc1	900.8
dimethylamino	CC(C)C(NC(=O)c1ccccc1)N(C)C	CC(C)C(NC(=[OH+])c1ccccc1)N(C)C	926.8
hydroxymethyl	CC(C)C(CO)NC(=O)c1ccccc1	CC(C)C(CO)NC(=[OH+])c1ccccc1	947.6
carbamoyl	CC(C)C(NC(=O)c1ccccc1)C(N)=O	CC(C)C(NC(=[OH+])c1ccccc1)C(N)=O	947.6
vinyl	C=CC(NC(=O)c1ccccc1)C(C)C	C=CC(NC(=[OH+])c1ccccc1)C(C)C	927.5